Effects of one substituent, calculated (isolated molecules, 298.15 K, from a machine-learned potential, ±3 kJ/mol)

Bond dissociation enthalpy

| substituent | molecule | product | bond dissociation enthalpy (kJ/mol) |
| --- | --- | --- | --- |
| phenyl | CS(=O)(=O)CC#CCc1ccccc1 | CS(=O)(=O)CC#C[CH]c1ccccc1 + [H] | 333.3 |
| cyano | CS(=O)(=O)CC#CCC#N | CS(=O)(=O)CC#C[CH]C#N + [H] | 351.6 |
| carboxy | CS(=O)(=O)CC#CCC(=O)O | CS(=O)(=O)CC#C[CH]C(=O)O + [H] | 358.7 |
| bromo | CS(=O)(=O)CC#CCBr | CS(=O)(=O)CC#C[CH]Br + [H] | 369.8 |
| aminomethyl | CS(=O)(=O)CC#CCCN | CS(=O)(=O)CC#C[CH]CN + [H] | 375.1 |
| tert-butyl | CC(C)(C)CC#CCS(C)(=O)=O | CC(C)(C)[CH]C#CCS(C)(=O)=O + [H] | 376.9 |
| H | CC#CCS(C)(=O)=O | [CH2]C#CCS(C)(=O)=O + [H] | 382.2 |
| trifluoromethyl | CS(=O)(=O)CC#CCC(F)(F)F | CS(=O)(=O)CC#C[CH]C(F)(F)F + [H] | 385.4 |

Diels-Alder reaction with 1,3-butadiene with C=CC=C

| substituent | molecule | product | reaction enthalpy (kJ/mol) |
| --- | --- | --- | --- |
| 2-oxopropyl | C=CC(CC(C)=O)OC(=O)CCCO | CC(=O)CC(OC(=O)CCCO)C1CC=CCC1 | -179.7 |
| nitro | C=CC(OC(=O)CCCO)[N+](=O)[O-] | O=C(CCCO)OC(C1CC=CCC1)[N+](=O)[O-] | -179.2 |
| H | C=CCOC(=O)CCCO | O=C(CCCO)OCC1CC=CCC1 | -175.1 |
| 4-chlorophenyl | C=CC(OC(=O)CCCO)c1ccc(Cl)cc1 | O=C(CCCO)OC(c1ccc(Cl)cc1)C1CC=CCC1 | -169.5 |
| formyl | C=CC(C=O)OC(=O)CCCO | O=CC(OC(=O)CCCO)C1CC=CCC1 | -168.2 |
| cyclopropyl | C=CC(OC(=O)CCCO)C1CC1 | O=C(CCCO)OC(C1CC=CCC1)C1CC1 | -167.5 |
| dimethylamino | C=CC(OC(=O)CCCO)N(C)C | CN(C)C(OC(=O)CCCO)C1CC=CCC1 | -162.5 |